Geometry of C[C@@H]1C[C@@H](C(=O)O[C@@H]2CCCNC2)[C@@H]2CCN[C@H]21, C14H24N2O2 (calculated, gas phase, Å, at the energy minimum)

42
C[C@@H]1C[C@@H](C(=O)O[C@@H]2CCCNC2)[C@@H]2CCN[C@H]21
H 0.977 -3.318 -0.838
H 0.445 -5.013 2.442
H -3.062 4.536 -1.842
H 3.894 -1.162 -1.350
H -3.200 2.050 -1.404
H 0.308 2.829 -0.374
C 0.947 -3.249 1.291
H 1.899 -5.183 1.454
H -0.116 4.797 1.084
C 1.070 -1.326 -0.099
O -1.213 0.718 -0.287
C -2.651 4.100 -0.931
H -2.315 1.999 0.906
H -1.670 5.904 -0.266
H -0.971 -1.687 -0.673
H -1.621 2.541 -2.009
N -0.873 4.247 0.707
O -1.081 0.193 1.899
C -1.415 4.870 -0.494
H 0.032 2.481 1.350
H -1.217 -3.307 1.002
C -0.422 2.888 0.449
C -0.457 -2.575 1.279
H -0.686 4.875 -1.320
C -0.952 -0.113 0.740
C 1.502 -2.777 -0.036
H -3.409 4.185 -0.150
C -1.631 2.052 0.060
H 1.033 -1.110 -2.243
H 3.049 -2.268 -2.420
C 2.988 -1.754 -1.463
H 0.307 -5.218 0.695
C 0.899 -4.753 1.486
N 2.917 -2.770 -0.374
H 1.548 -2.799 2.089
C -0.420 -1.425 0.231
H 1.913 0.193 -1.446
C -2.309 2.631 -1.164
H 1.568 -0.817 0.737
H -0.721 -2.182 2.259
H 3.425 -2.412 0.428
C 1.691 -0.872 -1.406

Rotational constants (GHz): 0.912, 0.196, 0.177